Vibrations, computed (gas phase, harmonic)

**O=C(CO)N[C@]1(SCc2nn[nH]n2)O[C@H]1NC(=O)Nc1nnco1, C9H11N9O5S**

Vibrational wavenumbers, cm⁻¹: 17, 33, 44, 47, 52, 63, 75, 85, 89, 103, 113, 127, 132, 165, 183, 239, 267, 285, 317, 326, 347, 362, 385, 403, 424, 430, 447, 488, 510, 533, 567, 597, 604, 640, 649, 663, 678, 699, 726, 738, 752, 762, 766, 802, 829, 836, 861, 883, 889, 953, 960, 1001, 1038, 1042, 1044, 1062, 1081, 1114, 1134, 1145, 1149, 1165, 1184, 1196, 1221, 1244, 1257, 1271, 1277, 1288, 1292, 1299, 1324, 1350, 1382, 1435, 1454, 1470, 1489, 1496, 1511, 1536, 1539, 1573, 1610, 1668, 1758, 1768, 3030, 3068, 3088, 3152, 3197, 3308, 3405, 3583, 3638, 3639, 3719
Zero-point energy: 650 kJ/mol
Entropy at 298.15 K (vibrations below 60 cm^-1 counted as 60): 657.0 J/(mol K)
Rotational constants (GHz): 0.438, 0.144, 0.136

**C#Cc1ccnc(C(C)=O)c1, C9H7NO**

Vibrational wavenumbers, cm⁻¹: 47, 115, 124, 138, 164, 216, 344, 353, 406, 450, 487, 542, 544, 600, 646, 658, 665, 736, 753, 864, 866, 940, 984, 993, 1009, 1046, 1104, 1130, 1207, 1260, 1305, 1314, 1395, 1439, 1466, 1474, 1505, 1587, 1640, 1758, 2172, 3059, 3131, 3172, 3182, 3215, 3224, 3460
Zero-point energy: 352 kJ/mol
Entropy at 298.15 K (vibrations below 60 cm^-1 counted as 60): 410.6 J/(mol K)
Rotational constants (GHz): 2.323, 0.729, 0.557